# Conformers (calculated, gas phase, atoms numbered as in the SMILES, hydrogens last, ±0.1 kcal/mol)

## CC1(C)Cc2c(ncn2CCO)C[C@@]1(C)F

| conformer | shape | relative energy (kcal/mol) |
| --- | --- | --- |
| 1 | C8-N9-C10-C11 83°; N9-C10-C11-O12 60°; C10-C11-O12-H30 -66° | 0.00 |
| 2 | C8-N9-C10-C11 79°; N9-C10-C11-O12 59°; C10-C11-O12-H30 -67° | 0.64 |
| 3 | C8-N9-C10-C11 87°; N9-C10-C11-O12 68°; C10-C11-O12-H30 -170° | 1.20 |
| 4 | C8-N9-C10-C11 -90°; N9-C10-C11-O12 70°; C10-C11-O12-H30 -157° | 1.35 |
| 5 | C8-N9-C10-C11 -96°; N9-C10-C11-O12 -178°; C10-C11-O12-H30 -179° | 1.39 |

## C[S@@](=O)[C@@H](C=O)/C=C/[SiH3]

| conformer | shape | relative energy (kcal/mol) |
| --- | --- | --- |
| 1 | C1-S2-C4-C5 -66°; S2-C4-C5-O6 100°; S2-C4-C7-C8 80° | 0.00 |
| 2 | C1-S2-C4-C5 174°; S2-C4-C5-O6 -107°; S2-C4-C7-C8 118° | 1.35 |
| 3 | C1-S2-C4-C5 75°; S2-C4-C5-O6 -89°; S2-C4-C7-C8 94° | 1.61 |
| 4 | C1-S2-C4-C5 -60°; S2-C4-C5-O6 93°; S2-C4-C7-C8 -110° | 2.11 |
| 5 | C1-S2-C4-C5 67°; S2-C4-C5-O6 0°; S2-C4-C7-C8 -98° | 2.29 |

19
C[S@@](=O)[C@@H](C=O)/C=C/[SiH3] conformer 1, 0.00 kcal/mol
C 1.555 -1.306 1.167
S 1.895 -0.705 -0.491
O 2.540 -1.819 -1.220
C 0.139 -0.609 -1.096
C -0.400 -2.017 -1.147
O -1.114 -2.476 -0.288
C -0.636 0.328 -0.233
C -0.588 1.662 -0.357
Si -1.543 2.801 0.754
H 2.533 -1.477 1.610
H 1.017 -0.545 1.729
H 0.991 -2.235 1.122
H 0.277 -0.224 -2.107
H -0.066 -2.625 -1.999
H -1.238 -0.141 0.538
H 0.034 2.075 -1.148
H -2.283 1.980 1.731
H -0.626 3.713 1.466
H -2.487 3.620 -0.031

19
C[S@@](=O)[C@@H](C=O)/C=C/[SiH3] conformer 2, 1.35 kcal/mol
C -0.341 -1.360 -2.024
S 0.286 -2.222 -0.581
O 1.754 -2.027 -0.560
C -0.418 -1.054 0.678
C -0.140 -1.688 2.023
O -1.000 -2.201 2.694
C 0.218 0.288 0.553
C -0.449 1.409 0.245
Si 0.396 3.056 0.088
H 0.039 -1.906 -2.884
H -1.429 -1.390 -2.012
H 0.028 -0.337 -2.027
H -1.497 -1.036 0.517
H 0.911 -1.659 2.354
H 1.291 0.310 0.712
H -1.523 1.332 0.089
H 0.296 3.554 -1.298
H 1.814 2.883 0.454
H -0.238 4.047 0.979

19
C[S@@](=O)[C@@H](C=O)/C=C/[SiH3] conformer 3, 1.61 kcal/mol
C -2.584 0.995 1.358
S -1.150 1.462 0.386
O -0.093 1.836 1.347
C -0.741 -0.284 -0.173
C -1.737 -0.671 -1.231
O -2.795 -1.204 -0.994
C 0.662 -0.271 -0.670
C 1.718 -0.584 0.091
Si 3.465 -0.492 -0.532
H -2.234 0.389 2.191
H -3.025 1.919 1.724
H -3.293 0.446 0.743
H -0.863 -0.899 0.718
H -1.454 -0.412 -2.265
H 0.806 0.059 -1.695
H 1.524 -0.884 1.117
H 3.429 -0.074 -1.947
H 4.120 -1.811 -0.425
H 4.245 0.479 0.257

19
C[S@@](=O)[C@@H](C=O)/C=C/[SiH3] conformer 4, 2.11 kcal/mol
C -0.449 -1.405 -1.788
S -0.309 -2.249 -0.213
O 0.589 -3.407 -0.421
C 0.682 -0.964 0.697
C 1.983 -0.763 -0.037
O 2.163 0.072 -0.891
C -0.195 0.214 0.990
C -0.131 1.439 0.448
Si -1.310 2.781 0.951
H -1.067 -2.051 -2.407
H -0.934 -0.442 -1.642
H 0.538 -1.285 -2.230
H 0.892 -1.508 1.621
H 2.776 -1.478 0.227
H -0.964 0.000 1.727
H 0.636 1.630 -0.294
H -0.587 3.914 1.558
H -2.262 2.218 1.929
H -2.050 3.283 -0.224

## C[S@@](=O)[C@H](C=O)/C=C/[SiH3]

| conformer | shape | relative energy (kcal/mol) |
| --- | --- | --- |
| 1 | C1-S2-C4-C5 77°; S2-C4-C5-O6 -94°; S2-C4-C7-C8 -78° | 0.00 |
| 2 | C1-S2-C4-C5 -59°; S2-C4-C5-O6 101°; S2-C4-C7-C8 -113° | 0.49 |
| 3 | C1-S2-C4-C5 -64°; S2-C4-C5-O6 97°; S2-C4-C7-C8 61° | 0.65 |
| 4 | C1-S2-C4-C5 -164°; S2-C4-C5-O6 -115°; S2-C4-C7-C8 -108° | 0.78 |
| 5 | C1-S2-C4-C5 71°; S2-C4-C5-O6 -15°; S2-C4-C7-C8 111° | 1.24 |

19
C[S@@](=O)[C@H](C=O)/C=C/[SiH3] conformer 1, 0.00 kcal/mol
C -1.548 -1.074 1.331
S -0.329 -2.104 0.513
O -0.799 -2.297 -0.874
C 1.047 -0.830 0.414
C 1.658 -0.757 1.788
O 1.318 0.049 2.621
C 0.556 0.460 -0.133
C 0.339 0.663 -1.441
Si -0.340 2.261 -2.093
H -2.388 -1.725 1.556
H -1.850 -0.293 0.637
H -1.129 -0.657 2.245
H 1.725 -1.340 -0.272
H 2.419 -1.519 2.018
H 0.335 1.229 0.600
H 0.558 -0.156 -2.120
H 0.598 2.875 -3.054
H -1.625 2.039 -2.784
H -0.545 3.175 -0.952

19
C[S@@](=O)[C@H](C=O)/C=C/[SiH3] conformer 2, 0.49 kcal/mol
C -1.697 2.632 0.560
S -1.482 1.144 -0.422
O -1.111 1.576 -1.789
C 0.072 0.537 0.381
C 1.137 1.593 0.220
O 1.438 2.359 1.103
C 0.436 -0.747 -0.290
C 0.418 -1.941 0.315
Si 0.854 -3.516 -0.569
H -2.602 3.100 0.182
H -1.823 2.360 1.606
H -0.845 3.295 0.431
H -0.161 0.402 1.438
H 1.612 1.643 -0.771
H 0.711 -0.663 -1.338
H 0.131 -1.970 1.364
H 1.962 -4.201 0.123
H -0.307 -4.426 -0.598
H 1.257 -3.176 -1.946

19
C[S@@](=O)[C@H](C=O)/C=C/[SiH3] conformer 3, 0.65 kcal/mol
C 2.620 0.310 1.736
S 1.320 0.998 0.707
O 1.842 1.028 -0.678
C 0.149 -0.431 0.814
C 0.800 -1.629 0.157
O 1.392 -2.475 0.780
C -1.139 -0.043 0.150
C -1.241 0.292 -1.145
Si -2.860 0.759 -1.922
H 2.249 0.196 2.753
H 2.957 -0.643 1.335
H 3.425 1.040 1.710
H 0.026 -0.636 1.877
H 0.706 -1.675 -0.938
H -2.020 -0.051 0.782
H -0.330 0.314 -1.738
H -2.803 2.133 -2.457
H -3.183 -0.157 -3.033
H -3.910 0.672 -0.888

19
C[S@@](=O)[C@H](C=O)/C=C/[SiH3] conformer 4, 0.78 kcal/mol
C 1.492 0.629 -1.820
S -0.280 0.669 -2.092
O -0.524 -0.025 -3.378
C -0.724 -0.550 -0.773
C -2.152 -0.966 -1.081
O -3.077 -0.724 -0.347
C -0.562 0.040 0.584
C 0.420 -0.290 1.435
Si 0.578 0.471 3.122
H 1.926 1.304 -2.553
H 1.843 -0.388 -1.990
H 1.719 0.969 -0.812
H -0.063 -1.402 -0.952
H -2.289 -1.497 -2.033
H -1.311 0.771 0.866
H 1.135 -1.044 1.113
H -0.499 1.464 3.286
H 0.475 -0.564 4.168
H 1.891 1.133 3.257

## C[C@@]1(Cl)O[C@@](Cl)(N/C=N/O)S[C@H]1N

| conformer | shape | relative energy (kcal/mol) |
| --- | --- | --- |
| 1 | O4-C5-N7-C8 54°; C5-N7-C8-N9 4°; C8-N9-O10-H19 171°; S11-C12-N13-H21 45°; hydrogen bond N13-H···N9 2.11 Å | 0.00 |
| 2 | O4-C5-N7-C8 -179°; C5-N7-C8-N9 140°; C8-N9-O10-H19 177°; S11-C12-N13-H21 48° | 0.86 |
| 3 | O4-C5-N7-C8 56°; C5-N7-C8-N9 5°; C8-N9-O10-H19 -174°; S11-C12-N13-H21 59°; hydrogen bond N13-H···N9 2.13 Å | 1.59 |
| 4 | O4-C5-N7-C8 65°; C5-N7-C8-N9 149°; C8-N9-O10-H19 -180°; S11-C12-N13-H21 -158° | 2.22 |
| 5 | O4-C5-N7-C8 -60°; C5-N7-C8-N9 -146°; C8-N9-O10-H19 -178°; S11-C12-N13-H21 58° | 2.51 |

## C[C@@]1(Cl)O[C@@](Cl)(N/C=N\O)S[C@H]1N

| conformer | shape | relative energy (kcal/mol) |
| --- | --- | --- |
| 1 | O4-C5-N7-C8 -57°; C5-N7-C8-N9 -159°; C8-N9-O10-H19 176°; S11-C12-N13-H21 48° | 0.00 |
| 2 | O4-C5-N7-C8 177°; C5-N7-C8-N9 155°; C8-N9-O10-H19 -176°; S11-C12-N13-H21 48° | 0.20 |
| 3 | O4-C5-N7-C8 62°; C5-N7-C8-N9 163°; C8-N9-O10-H19 -179°; S11-C12-N13-H21 -161° | 1.01 |
| 4 | O4-C5-N7-C8 67°; C5-N7-C8-N9 -155°; C8-N9-O10-H19 180°; S11-C12-N13-H21 -172° | 1.87 |
| 5 | O4-C5-N7-C8 176°; C5-N7-C8-N9 154°; C8-N9-O10-H19 -177°; S11-C12-N13-H21 58° | 1.90 |

## N#CC/C(CC1CC1)=N/O

| conformer | shape | relative energy (kcal/mol) |
| --- | --- | --- |
| 1 | C2-C3-C4-C5 53°; C3-C4-C5-C6 65°; C4-C5-C6-C7 -157°; C4-N9-O10-H20 -179° | 0.00 |
| 2 | C2-C3-C4-C5 55°; C3-C4-C5-C6 38°; C4-C5-C6-C7 145°; C4-N9-O10-H20 179° | 0.42 |
| 3 | C2-C3-C4-C5 53°; C3-C4-C5-C6 48°; C4-C5-C6-C7 76°; C4-N9-O10-H20 180° | 0.47 |
| 4 | C2-C3-C4-C5 -54°; C3-C4-C5-C6 92°; C4-C5-C6-C7 85°; C4-N9-O10-H20 -178° | 0.91 |